## Calculated proton affinities of CC(C)c1cc(C#N)c(F)cn1 (gas phase, 298.15 K, machine-learned potential, ±0.5 kcal/mol)

| ion formed | atom | proton affinity (kcal/mol) |
| --- | --- | --- |
| CC(C)c1cc(C#N)c(F)c[nH+]1 | N | 211.2 |
| CC(C)c1cc(C#[NH+])c(F)cn1 | N | 186.5 |